Geometry, computed (isolated molecules, Å, at the energy minimum)

CC(=O)OC=C=CCCN, C7H11NO2:

Rotational constants (GHz): 2.814, 0.525, 0.460

21
CC(=O)OC=C=CCCN C7H11NO2
H -0.7255 -2.9485 2.4325
H 0.6099 2.2521 -2.9003
N 2.2730 -0.3542 -1.3916
H 2.7499 1.6273 -1.7655
H -0.0112 0.6262 -2.6050
C 0.1911 1.8300 -0.8557
H -0.5654 -1.7735 3.7281
C -1.9293 -1.2107 2.2008
H 1.9308 -0.2156 -0.4487
O -3.1030 -0.9645 2.1565
C -1.2773 -2.2503 3.0578
C 2.0892 0.8596 -2.1723
H 1.7216 -1.1065 -1.7844
H -2.5330 0.5774 0.6135
H 0.6095 2.7510 -0.4596
C -0.6175 1.1321 -0.0997
H -2.0361 -2.7733 3.6279
O -0.9919 -0.5609 1.4597
C -1.4635 0.4395 0.6144
H 2.4261 0.6631 -3.1900
C 0.6529 1.3999 -2.2185

CC(=O)OC=C=CCCc1ccccc1, C13H14O2:

Rotational constants (GHz): 0.780, 0.476, 0.343

29
CC(=O)OC=C=CCCc1ccccc1 C13H14O2
C 1.0650 1.3235 -2.4620
C -2.6714 -0.4586 2.6148
H -2.8321 1.7942 -0.6336
C 0.7237 -2.1473 1.2191
H 1.4341 -0.7027 2.6392
H 1.4636 1.9037 -3.2957
H 0.8750 3.1810 -1.2531
O -3.9763 0.4162 0.7867
H 0.3412 0.6146 -2.8633
H 2.9195 1.2560 -1.3513
H 2.3002 0.8366 0.9190
H 1.0026 -1.8479 -2.1446
C 2.2132 0.5493 -1.7907
C -1.8370 1.5777 -0.2786
H -2.2988 0.2183 3.3808
C 0.6017 -2.4628 -0.1311
C -0.7300 1.9362 -0.8709
O -1.7651 0.8618 0.9120
H 2.7513 -0.0072 -2.5601
C 1.7188 -0.3984 -0.7323
C 1.8282 -0.0911 0.6220
H -3.5923 -0.9266 2.9427
H 0.3486 -2.8274 1.9716
C 1.0965 -1.5939 -1.0957
H 0.1282 -3.3872 -0.4313
H -1.9029 -1.2076 2.4339
C 0.3792 2.2444 -1.4909
C 1.3373 -0.9581 1.5931
C -2.9219 0.3036 1.3504

CC(=O)OC=C=CCc1cccs1, C10H10O2S:

Rotational constants (GHz): 1.804, 0.259, 0.231

23
CC(=O)OC=C=CCc1cccs1 C10H10O2S
H 2.0289 -2.6843 0.6905
H -1.7840 -1.5954 0.3363
C 0.2858 -1.5483 0.3037
H -3.5713 0.0922 -2.8261
H -2.8344 3.8073 -0.7057
C -1.0981 -0.7524 -1.5989
C 1.4713 -1.7680 0.8053
H -4.4560 2.5266 -2.3259
H 4.8756 -0.1581 3.1585
O 3.9021 -2.1135 1.8122
C -2.7197 2.8038 -1.0780
O 2.0970 -0.7785 1.5543
C -3.5457 2.1159 -1.9181
H -0.1270 -0.5843 -2.0645
C -0.8913 -1.3495 -0.2299
H 3.9018 0.9708 2.1813
H 3.2205 0.2848 3.6478
C -1.8929 0.5183 -1.5491
C -3.0686 0.8021 -2.1859
S -1.3684 1.8617 -0.6081
C 3.8791 0.0808 2.8063
H -1.6461 -1.4595 -2.2245
C 3.3413 -1.0727 2.0185

CC(=O)OCC=C=CC1CCC1, C10H14O2:

Rotational constants (GHz): 1.877, 0.372, 0.334

26
CC(=O)OCC=C=CC1CCC1 C10H14O2
C 2.5353 -1.6716 3.1952
H 3.3182 -2.4082 3.3343
C -3.3100 -0.5731 -1.2117
C 2.1966 1.0464 0.7358
H -1.9799 -0.4884 -2.9459
H 2.4475 -1.0345 4.0714
C -2.6617 0.1652 -2.4028
H 1.5801 -2.1738 3.0531
H 2.1276 -0.4550 -0.8916
H -0.3355 2.1819 -2.4639
H -2.4657 1.9028 -1.1191
C -1.8767 1.0178 -1.3706
H -2.3314 0.2013 0.6911
O 1.9985 0.2009 1.8885
C 0.5838 0.9240 -1.1139
H -3.4705 -1.6439 -1.3070
C -2.1312 -0.0952 -0.3358
H 3.2632 1.2323 0.6259
C -0.4745 1.4302 -1.6932
H -1.3133 -0.8155 -0.3471
O 3.7056 -1.0769 1.1775
C 2.8383 -0.8456 1.9812
C 1.6314 0.4267 -0.5058
H -3.3080 0.6827 -3.1081
H 1.6750 1.9672 0.9752
H -4.2428 -0.0975 -0.9130

CC(=O)OCC=C=CC=O, C7H8O3:

Rotational constants (GHz): 3.310, 0.479, 0.447

18
CC(=O)OCC=C=CC=O C7H8O3
C 0.5516 2.8987 -2.1794
H 1.8663 -0.1244 0.5697
C -0.7331 -1.9740 0.9101
C -1.2228 -3.1548 0.1301
H -1.6758 -2.8024 -0.7950
O -1.2262 -1.5448 1.9213
C 0.0220 0.9469 0.7648
O 0.3460 -1.4188 0.3221
H 0.9484 -0.4787 2.0581
C 0.8410 2.9318 -0.7338
H -0.9534 0.9690 1.2343
H -0.0180 2.0192 -2.5227
C 0.4288 1.9532 0.0401
H 1.3953 3.7774 -0.3484
H -1.9617 -3.6904 0.7148
H -0.3929 -3.8052 -0.1324
O 0.9068 3.7621 -2.9473
C 0.8777 -0.2650 0.9936

CC(=O)OCC=C=CCC#N, C8H9NO2:

Rotational constants (GHz): 2.505, 0.385, 0.360

20
CC(=O)OCC=C=CCC#N C8H9NO2
H 2.2054 1.3237 -1.3108
O -1.6680 0.1271 0.7957
O -2.8379 -1.5596 -0.1184
H 3.7123 0.5712 -1.8252
H -0.0394 -0.3174 1.8934
H -0.3041 -1.8185 -0.7995
C -2.7342 -0.3911 0.1555
C 0.1758 -1.2182 -0.0370
H -4.5892 0.2305 -0.6652
C 3.8438 1.6620 -0.0614
C 1.4282 -0.8629 -0.1623
N 4.4467 2.3368 0.6577
H -1.1262 -1.6997 1.5883
C -0.6484 -0.8245 1.1526
C -3.7420 0.6732 -0.1546
C 3.0849 0.7878 -0.9599
H -4.0650 1.1495 0.7684
H -3.2843 1.4386 -0.7775
H 3.4650 -1.1153 0.1326
C 2.6767 -0.4931 -0.2726